Enthalpies of isomers (computed, isolated molecules, 298.15 K):

**C8H12O2S (±2 kJ/mol)**

isomer: enthalpy above the lowest of these (kJ/mol)
C[S@@](=O)/C=C/[C@H](C=O)C1CC1: 95.6
C=CC[C@@H](C=O)/C=C/[S@](C)=O: 68.1
CS(=O)(=O)/C=C/C=C/C1CC1: 48.9
CC(=O)C/C=C/C=C/[S@@](C)=O: 16.5
C=C(C)/C=C/C=C/S(C)(=O)=O: 0.0

**C5H13BN2O (±1.7 kJ/mol)**

CC(=O)NBCN(C)C: 18.5
CC(=O)NCBN(C)C: 0.0

**C11H15N (±0.9 kJ/mol)**

CC#C[C@H]1C=C[C@H](N(C)C)C=C1: 0.5
CC#C[C@H]1C=C[C@@H](N(C)C)C=C1: 0.0

**C11H8BN3O2 (±3 kJ/mol)**

OB(O)c1cc2cncnc2c2ccncc12: 16.2
OB(O)c1ncc2c(ncc3ccccc32)n1: 0.0

**C9H10N2O2 (±2 kJ/mol)**

OCCc1cc(-c2ccco2)[nH]n1: 85.6
CC(=O)Oc1ccnc(C2CC2)n1: 26.1
O=C(O)c1ccnc(C2CCC2)n1: 0.0

**C12H14F3NO (±3 kJ/mol)**

CC(C)C[C@@H](N=O)c1ccc(C(F)(F)F)cc1: 217.6
CC(C)[C@@H](Cc1ccc(C(F)(F)F)cc1)N=O: 217.0
FC(F)(F)[C@@H]1CN(Cc2ccccc2)CCO1: 92.6
C/N=C(/CCCO)c1ccc(C(F)(F)F)cc1: 78.6
C/N=C(/CCO)Cc1ccc(C(F)(F)F)cc1: 74.0
FC(F)(F)N1CCO[C@@H](Cc2ccccc2)C1: 47.9
CC(=O)[C@@H](CN)Cc1ccc(C(F)(F)F)cc1: 14.0
CCCN(C=O)Cc1ccc(C(F)(F)F)cc1: 0.0

**C14H17NO2 (±1.1 kJ/mol)**

C=C/C=C(/C(=O)N(C)C)c1ccc(OC)cc1: 7.2
C=C/C=C(\C(=O)N(C)C)c1ccc(OC)cc1: 0.0

**C8H11NO (±0.8 kJ/mol)**

C#C[C@@H]1CCC[C@@H]1C(N)=O: 6.1
C#C[C@@H]1CCC[C@H]1C(N)=O: 0.0